## Bond strengths (calculated, isolated molecules, 298.15 K, some bonds left out, ±2 kJ/mol)

### CCC1CC(C(C)=O)CO1

bond	radicals formed	bond dissociation enthalpy (kJ/mol)
C-C	methyl radical, [CH3] + [CH2]C1CC(C(C)=O)CO1	380.1
C-C	ethyl radical, [CH2]C + CC(=O)C1C[CH]OC1	360.0
C-C	CCC1C[CH]CO1 + acetyl radical, C[C]=O	339.5
C-C	CCC1CC([C]=O)CO1 + methyl radical, [CH3]	354.5
C-H	[CH2]CC1CC(C(C)=O)CO1 + hydrogen atom, [H]	425.6
C-H	C[CH]C1CC(C(C)=O)CO1 + hydrogen atom, [H]	418.8
C-H	CC[C]1CC(C(C)=O)CO1 + hydrogen atom, [H]	392.4
C-H	CCC1[CH]C(C(C)=O)CO1 + hydrogen atom, [H]	412.4
C-H	CCC1C[C](C(C)=O)CO1 + hydrogen atom, [H]	369.1
C-H	[CH2]C(=O)C1COC(CC)C1 + hydrogen atom, [H]	401.9
C-H	CCC1CC(C(C)=O)[CH]O1 + hydrogen atom, [H]	386.2

### COC(=O)C1(O)CCC1

bond	radicals formed	bond dissociation enthalpy (kJ/mol)
C-O	methyl radical, [CH3] + [O]C(=O)C1(O)CCC1	374.6
C-O	methoxy radical, C[O] + O=[C]C1(O)CCC1	422.9
C-C	CO[C]=O + O[C]1CCC1	386.1
C-O	COC(=O)[C]1CCC1 + hydroxyl radical, [OH]	388.3
O-H	COC(=O)C1([O])CCC1 + hydrogen atom, [H]	449.5
C-H	COC(=O)C1(O)[CH]CC1 + hydrogen atom, [H]	424.0
C-H	COC(=O)C1(O)C[CH]C1 + hydrogen atom, [H]	430.9

### Fc1ccncc1-c1ccccc1

bond	radicals formed	bond dissociation enthalpy (kJ/mol)
C-F	fluorine atom, [F] + [c]1ccncc1-c1ccccc1	523.4
C-C	Fc1[c]cncc1 + phenyl radical, [c]1ccccc1	500.9
C-H	Fc1[c]cncc1-c1ccccc1 + hydrogen atom, [H]	483.3
C-H	Fc1c[c]ncc1-c1ccccc1 + hydrogen atom, [H]	452.1
C-H	Fc1ccn[c]c1-c1ccccc1 + hydrogen atom, [H]	448.5
C-H	Fc1ccncc1-c1[c]cccc1 + hydrogen atom, [H]	471.7
C-H	Fc1ccncc1-c1c[c]ccc1 + hydrogen atom, [H]	472.1
C-H	Fc1ccncc1-c1cc[c]cc1 + hydrogen atom, [H]	472.8

### COC(=O)NCc1ccccc1

bond	radicals formed	bond dissociation enthalpy (kJ/mol)
C-O	methyl radical, [CH3] + [O]C(=O)NCc1ccccc1	366.4
C-O	methoxy radical, C[O] + O=[C]NCc1ccccc1	416.5
C-N	CO[C]=O + [NH]Cc1ccccc1	427.2
C-N	COC([NH])=O + benzyl radical, [CH2]c1ccccc1	350.3
C-C	[CH2]NC(=O)OC + phenyl radical, [c]1ccccc1	403.3
C-H	[CH2]OC(=O)NCc1ccccc1 + hydrogen atom, [H]	414.7
N-H	COC(=O)[N]Cc1ccccc1 + hydrogen atom, [H]	450.9
C-H	COC(=O)N[CH]c1ccccc1 + hydrogen atom, [H]	345.0
C-H	COC(=O)NCc1[c]cccc1 + hydrogen atom, [H]	470.3
C-H	COC(=O)NCc1c[c]ccc1 + hydrogen atom, [H]	470.9
C-H	COC(=O)NCc1cc[c]cc1 + hydrogen atom, [H]	472.0